## Reaction enthalpies from bond strengths (calculated, gas phase, 298.15 K, bond dissociation enthalpies in kJ/mol, ±2 kJ/mol)

CSCOC(=O)OCCCl + [H][H] → OCCCl + CSCOC=O; broken O-C in CSCOC(=O)OCCCl 427.2, H-H in [H][H] 435.4; formed O-H in OCCCl 446.4, C-H in CSCOC=O 410.8; ΔH 862.6 - 857.2 = 5.4 kJ/mol